## Conformers (calculated, gas phase, atoms numbered as in the SMILES, hydrogens last, machine-learned potential, ±0.1 kcal/mol)

### CC(=O)N[C@H]1CCC[C@@H](C#N)C1

| conformer | shape | ΔE (kcal/mol) |
| --- | --- | --- |
| 1 | C1-C2-N4-C5 -180°; C2-N4-C5-C6 81°; N4 on C5 axial; C10 on C9 axial | 0.00 |
| 2 | C1-C2-N4-C5 176°; C2-N4-C5-C6 157°; N4 on C5 equatorial; C10 on C9 equatorial | 0.37 |
| 3 | C1-C2-N4-C5 -176°; C2-N4-C5-C6 82°; N4 on C5 equatorial; C10 on C9 equatorial | 0.52 |
| 4 | C1-C2-N4-C5 177°; C2-N4-C5-C6 -62°; N4 on C5 equatorial; C10 on C9 equatorial | 2.01 |
| 5 | C1-C2-N4-C5 -12°; C2-N4-C5-C6 151°; N4 on C5 equatorial; C10 on C9 equatorial | 3.63 |

### CC(=O)N[C@H]1CCC[C@H](C(C)=O)C1

| conformer | shape | ΔE (kcal/mol) |
| --- | --- | --- |
| 1 | C1-C2-N4-C5 -177°; C2-N4-C5-C6 163°; C8-C9-C10-C11 179°; N4 on C5 axial; C10 on C9 equatorial | 0.00 |
| 2 | C1-C2-N4-C5 -179°; C2-N4-C5-C6 75°; C8-C9-C10-C11 47°; N4 on C5 equatorial; C10 on C9 axial | 0.57 |
| 3 | C1-C2-N4-C5 -179°; C2-N4-C5-C6 159°; C8-C9-C10-C11 -85°; N4 on C5 axial; C10 on C9 equatorial | 1.29 |
| 4 | C1-C2-N4-C5 -176°; C2-N4-C5-C6 80°; C8-C9-C10-C11 167°; N4 on C5 axial; C10 on C9 equatorial | 1.31 |
| 5 | C1-C2-N4-C5 178°; C2-N4-C5-C6 79°; C8-C9-C10-C11 -77°; N4 on C5 axial; C10 on C9 equatorial | 1.45 |

### CC(=O)N[C@H]1CCC[C@@H](C(C)=O)C1

| conformer | shape | ΔE (kcal/mol) |
| --- | --- | --- |
| 1 | C1-C2-N4-C5 180°; C2-N4-C5-C6 159°; C8-C9-C10-C11 -155°; N4 on C5 equatorial; C10 on C9 equatorial | 0.00 |
| 2 | C1-C2-N4-C5 179°; C2-N4-C5-C6 151°; C8-C9-C10-C11 -93°; N4 on C5 equatorial; C10 on C9 equatorial | 0.52 |
| 3 | C1-C2-N4-C5 178°; C2-N4-C5-C6 160°; C8-C9-C10-C11 87°; N4 on C5 equatorial; C10 on C9 equatorial | 1.59 |
| 4 | C1-C2-N4-C5 -177°; C2-N4-C5-C6 79°; C8-C9-C10-C11 42°; N4 on C5 equatorial; C10 on C9 equatorial | 1.81 |
| 5 | C1-C2-N4-C5 -176°; C2-N4-C5-C6 -63°; C8-C9-C10-C11 -54°; N4 on C5 equatorial; C10 on C9 equatorial | 2.77 |

### CC(=O)N[C@H]1CCC[C@@H](C(N)=O)C1

| conformer | shape | ΔE (kcal/mol) |
| --- | --- | --- |
| 1 | C1-C2-N4-C5 177°; C2-N4-C5-C6 159°; C8-C9-C10-N11 -141°; C9-C10-N11-H26 -170°; N4 on C5 equatorial; C10 on C9 equatorial | 0.00 |
| 2 | C1-C2-N4-C5 177°; C2-N4-C5-C6 160°; C8-C9-C10-N11 -147°; C9-C10-N11-H26 -170°; N4 on C5 equatorial; C10 on C9 equatorial | 0.01 |
| 3 | C1-C2-N4-C5 -177°; C2-N4-C5-C6 80°; C8-C9-C10-N11 -105°; C9-C10-N11-H26 176°; N4 on C5 equatorial; C10 on C9 equatorial | 0.27 |

### CC(=O)N[C@H]1CCC[C@H](C)C1

| conformer | shape | ΔE (kcal/mol) |
| --- | --- | --- |
| 1 | C1-C2-N4-C5 12°; C2-N4-C5-C6 85°; N4 on C5 equatorial; C10 on C9 axial | 0.00 |
| 2 | C1-C2-N4-C5 -176°; C2-N4-C5-C6 79° | 2.04 |
| 3 | C1-C2-N4-C5 178°; C2-N4-C5-C6 161° | 2.08 |
| 4 | C1-C2-N4-C5 176°; C2-N4-C5-C6 158° | 2.57 |
| 5 | C1-C2-N4-C5 177°; C2-N4-C5-C6 -68° | 3.51 |

### CC(=O)N[C@H]1CCC[C@@H](C)C1

| conformer | shape | ΔE (kcal/mol) |
| --- | --- | --- |
| 1 | C1-C2-N4-C5 -179°; C2-N4-C5-C6 80°; N4 on C5 equatorial; C10 on C9 equatorial | 0.00 |
| 2 | C1-C2-N4-C5 -177°; C2-N4-C5-C6 80°; N4 on C5 equatorial; C10 on C9 equatorial | 0.00 |
| 3 | C1-C2-N4-C5 175°; C2-N4-C5-C6 156°; N4 on C5 equatorial; C10 on C9 equatorial | 0.02 |
| 4 | C1-C2-N4-C5 -178°; C2-N4-C5-C6 -64°; N4 on C5 equatorial; C10 on C9 equatorial | 1.78 |
| 5 | C1-C2-N4-C5 -13°; C2-N4-C5-C6 153°; N4 on C5 equatorial; C10 on C9 equatorial | 2.47 |